## Calculated electron affinities of radicals (gas phase, 298.15 K, machine-learned potential, ±0.4 kcal/mol)

| radical | anion | electron affinity (kcal/mol) |
| --- | --- | --- |
| [NH]C(O)CCl | [NH-]C(O)CCl | 40.6 |
| NC([O])CCl | NC([O-])CCl | 58.7 |
| NOC(=O)[CH]C(=O)O | NOC(=O)[CH-]C(=O)O | 76.3 |
| NOC(=O)CC([O])=O | NOC(=O)CC(=O)[O-] | 92.0 |